## Computed bonds broken and formed (isolated molecules, 298.15 K, bond dissociation enthalpies in kcal/mol, machine-learned potential, ±0.5 kcal/mol)

CC(=O)Oc1cc(F)on1 + OO -> CC(=O)OO + Oc1cc(F)on1: ΔH -10.8 kcal/mol
  broken: O-C in CC(=O)Oc1cc(F)on1 102.6, O-O in OO 50.1
  formed: O-O in CC(=O)OO 45.8, C-O in Oc1cc(F)on1 117.7

CC(C)(C)CC=Cc1cccc(Br)c1 + Cl -> CC(C)(C)C(Cl)C=Cc1cccc(Br)c1 + [H][H]: ΔH 14.0 kcal/mol
  broken: C-H in CC(C)(C)CC=Cc1cccc(Br)c1 80.9, Cl-H in Cl 103.0
  formed: C-Cl in CC(C)(C)C(Cl)C=Cc1cccc(Br)c1 65.8, H-H in [H][H] 104.1

c1ccn(C2CO2)c1 + CCl -> Cn1cccc1 + ClC1CO1: ΔH 2.2 kcal/mol
  broken: N-C in c1ccn(C2CO2)c1 86.7, C-Cl in CCl 83.6
  formed: N-C in Cn1cccc1 78.9, C-Cl in ClC1CO1 89.2